Distorted molecules, computed positions (Å) and forces (eV/Å, ±0.009). Atoms in the order of the SMILES, hydrogens last

**O=C(O)Cc1ccc(-c2ccncc2)cc1**

Energy above the relaxed shape: 1.719 eV

atom x y z Fx Fy Fz
O1 0.627 -4.618 1.230 -4.996 2.749 1.136
C2 -0.465 -3.952 1.502 5.013 -2.958 -1.688
O3 -1.661 -4.287 0.966 0.645 0.137 0.255
C4 -0.434 -2.701 2.385 -3.451 -1.565 -2.496
C5 -0.333 -1.517 1.501 2.680 0.703 -0.760
C6 0.988 -1.231 1.019 -0.499 1.593 -1.413
C7 1.240 -0.112 0.160 -2.197 0.241 0.689
C8 0.141 0.791 -0.169 -0.064 -4.699 2.158
C9 0.321 1.879 -1.027 2.021 2.409 -3.781
C10 1.267 1.805 -2.182 -2.666 3.110 3.119
C11 1.442 3.019 -2.891 -1.260 -1.572 0.079
N12 0.732 4.145 -2.764 -0.071 -0.397 1.001
C13 -0.124 4.133 -1.726 -0.898 3.961 -1.114
C14 -0.346 3.121 -0.888 -1.045 -2.998 2.804
C15 -1.146 0.379 0.303 1.564 1.120 -0.039
C16 -1.387 -0.696 1.125 0.736 -0.932 0.897
H17 -1.546 -5.048 0.359 0.277 0.558 0.551
H18 -1.426 -2.769 2.814 -0.064 0.506 0.810
H19 0.334 -2.827 3.047 1.829 -0.093 1.730
H20 1.842 -1.861 1.222 -0.201 -0.244 0.325
H21 2.221 0.149 -0.221 0.044 -0.299 0.248
H22 1.821 0.936 -2.332 0.788 -1.166 -0.550
H23 2.002 2.960 -3.771 1.256 0.163 -1.049
H24 -0.737 5.093 -1.524 1.208 -1.504 -0.654
H25 -1.081 3.223 -0.027 1.029 0.020 -1.229
H26 -1.924 1.053 0.130 -1.316 0.794 -0.521
H27 -2.321 -0.926 1.619 -0.363 0.362 -0.509

**CC(=O)OCOC(=S)CCO**

Energy above the relaxed shape: 5.385 eV

atom x y z Fx Fy Fz
C1 -1.559 -2.527 -1.848 -3.913 2.573 -2.810
C2 -0.724 -1.373 -1.518 -11.757 7.846 -0.572
O3 -1.361 -0.125 -1.403 3.982 -5.976 -0.137
O4 0.443 -1.595 -1.403 6.440 -2.887 0.862
C5 1.274 -0.603 -1.082 5.428 4.418 0.387
O6 1.055 -0.192 0.283 -0.226 -1.172 0.238
C7 1.603 0.946 0.774 -2.748 0.182 1.066
S8 2.646 1.857 0.015 1.450 0.908 -0.944
C9 0.825 1.345 2.128 2.256 2.727 -4.133
C10 -0.588 1.857 1.847 10.639 12.837 6.332
O11 -1.423 1.144 1.455 -9.997 -9.911 -8.197
H12 -2.706 -2.195 -1.845 2.647 -0.517 0.081
H13 -1.463 -3.207 -1.105 0.556 -2.722 1.771
H14 -1.384 -2.843 -2.896 0.287 -0.349 0.865
H15 1.054 0.359 -1.633 0.353 -1.362 -0.076
H16 2.487 -0.918 -1.241 -3.674 0.598 0.425
H17 0.768 0.421 2.434 -0.185 -4.622 3.457
H18 1.490 2.106 2.572 -0.629 -0.745 0.374
H19 -0.928 2.400 2.906 0.779 -1.286 -2.164
H20 -0.253 2.818 1.220 -1.316 -1.121 0.520
H21 -1.315 0.846 0.453 -0.372 0.578 2.656